## Calculated electron affinities of radicals (isolated molecules, 298.15 K, ±0.5 kcal/mol)

| radical | anion | electron affinity (kcal/mol) |
| --- | --- | --- |
| [NH]C(=O)c1cccc(C(=O)OCCl)c1 | [NH-]C(=O)c1cccc(C(=O)OCCl)c1 | 77.4 |
| C=C[N]C(C=C)N(C)C | C=C[N-]C(C=C)N(C)C | 34.8 |
| [O]C(=O)C(Cl)Cl | O=C([O-])C(Cl)Cl | 96.6 |
| O=C(O)[C](Cl)Cl | O=C(O)[C-](Cl)Cl | 50.2 |
| CN(C)C1C[C](C(=O)O)CO1 | CN(C)C1C[C-](C(=O)O)CO1 | 43.6 |
| CN(C)C1CC(C([O])=O)CO1 | CN(C)C1CC(C(=O)[O-])CO1 | 80.2 |
| O=C([N]CF)c1ccccc1 | O=C([N-]CF)c1ccccc1 | 75.9 |
| CN(C)c1cccc(C[CH]C(N)=O)c1 | CN(C)c1cccc(C[CH-]C(N)=O)c1 | 38.2 |
| CN(C)c1cccc(CCC([NH])=O)c1 | CN(C)c1cccc(CCC([NH-])=O)c1 | 69.3 |
| [CH2]C(=O)c1nn[nH]n1 | [CH2-]C(=O)c1nn[nH]n1 | 51.6 |
| CC(=O)C1=N[N]N=N1 | CC(=O)c1nn[n-]n1 | 105.7 |
| [CH2]C(=O)OCCCCC=C | C=CCCCCOC([CH2-])=O | 42.1 |
| [CH2]S(=O)(=O)OCc1ccc(C#N)cc1 | [CH2-]S(=O)(=O)OCc1ccc(C#N)cc1 | 66.6 |